Calculated geometry and vibrations of C[Si](C)(C)[C@H]1CCSS[C@](S)(S(C)(=O)=O)C1, C9H20O2S4Si (gas phase, Å, at the energy minimum)

36
C[Si](C)(C)[C@H]1CCSS[C@](S)(S(C)(=O)=O)C1
C 0.8296 0.0898 -2.4375
S -1.0822 -0.2117 3.5717
H -0.1452 0.5541 -2.5916
C -0.1699 -0.6914 0.3929
Si 0.7277 -1.2788 -1.1672
H -1.2366 -2.4061 -2.1612
H 1.1673 -0.3187 -3.3916
C -1.1048 -1.7314 2.5806
H -0.9314 3.7874 -1.8449
H -0.1720 -2.7702 1.0008
H 0.2640 -3.0681 -2.8076
C -0.3559 3.3980 -1.0068
H 0.4298 2.7434 -1.3704
C 2.4619 -1.8173 -0.7136
C -0.2227 -2.7115 -1.8982
H -0.7760 3.7954 2.4585
C -0.0679 -1.7862 1.4697
H 0.0361 4.2019 -0.3953
H -0.2930 -3.5560 -1.2118
H 0.9975 1.1505 0.1288
C -0.6539 1.7333 1.3228
H -2.1144 -1.8438 2.1872
O -2.4999 3.3804 0.4621
H 2.4571 -2.6774 -0.0427
S -2.0363 1.0903 2.3549
H 3.0103 -1.0126 -0.2197
H -0.9301 -2.5296 3.3055
O -1.9965 1.3987 -0.9453
H -1.2166 -0.5766 0.0977
H 1.0180 0.5040 1.7449
H 1.5451 0.8632 -2.1518
C 0.3667 0.6692 0.8836
S -1.5471 2.4631 -0.0943
S 0.2853 3.0250 2.1853
H 0.9324 -1.7631 1.9107
H 3.0236 -2.0972 -1.6064

Harmonic vibrations (cm^-1): 32, 51, 76, 80, 103, 130, 140, 149, 156, 169, 175, 180, 191, 193, 210, 217, 230, 237, 252, 262, 274, 283, 310, 314, 327, 352, 394, 422, 446, 485, 511, 545, 572, 624, 668, 676, 682, 694, 699, 714, 764, 771, 784, 833, 847, 858, 860, 871, 883, 920, 950, 972, 975, 1022, 1066, 1095, 1110, 1142, 1170, 1214, 1250, 1283, 1289, 1290, 1295, 1309, 1344, 1347, 1365, 1381, 1387, 1451, 1452, 1458, 1459, 1460, 1468, 1471, 1472, 1478, 1483, 1488, 2695, 3010, 3020, 3023, 3023, 3027, 3041, 3048, 3059, 3066, 3069, 3100, 3102, 3106, 3108, 3110, 3113, 3119, 3169, 3202
Zero-point energy: 177.6 kcal/mol
Entropy at 298.15 K (vibrations below 60 cm^-1 counted as 60): 625.2 J/(mol K)
Rotational constants (GHz): 0.412, 0.293, 0.218